Bonds broken and formed (calculated, isolated molecules, 298.15 K, bond dissociation enthalpies in kJ/mol, ±2 kJ/mol)

CC(F)CC(N)=O + ClCl (chlorine) -> CC(F)CCl + NC(=O)Cl; broken C-C in CC(F)CC(N)=O 371.5, Cl-Cl in ClCl (chlorine) 242.0; formed C-Cl in CC(F)CCl 354.9, C-Cl in NC(=O)Cl 353.2; ΔH 613.5 - 708.1 = -94.6 kJ/mol